Effects of one substituent, calculated (gas phase, 298.15 K, ±2 kJ/mol)

**Bond dissociation enthalpy**

substituent: molecule; product; bond dissociation enthalpy (kJ/mol)
4-pyridyl: NCC(Cc1ccncc1)[N+](=O)[O-]; NC[CH][N+](=O)[O-] + [CH2]c1ccncc1; 321.6
methylthio: CSCC(CN)[N+](=O)[O-]; [CH2]SC + NC[CH][N+](=O)[O-]; 334.1
cyclopropyl: NCC(CC1CC1)[N+](=O)[O-]; NC[CH][N+](=O)[O-] + [CH2]C1CC1; 356.6
chloromethyl: NCC(CCCl)[N+](=O)[O-]; NC[CH][N+](=O)[O-] + [CH2]CCl; 366.7
fluoromethyl: NCC(CCF)[N+](=O)[O-]; NC[CH][N+](=O)[O-] + [CH2]CF; 369.3
H: CC(CN)[N+](=O)[O-]; [CH3] + NC[CH][N+](=O)[O-]; 371.4

substituent: molecule; product; bond dissociation enthalpy (kJ/mol)
dimethylamino: CSc1ccc2c(N(C)C)c[nH]c2c1; CSc1ccc2c(c1)[N]C=C2N(C)C + [H]; 332.5
hydroxy: CSc1ccc2c(O)c[nH]c2c1; CSc1ccc2c(c1)[N]C=C2O + [H]; 345.0
methoxy: COc1c[nH]c2cc(SC)ccc12; COC1=C[N]c2cc(SC)ccc21 + [H]; 346.1
cyclopropyl: CSc1ccc2c(C3CC3)c[nH]c2c1; CSc1ccc2c(c1)[N]C=C2C1CC1 + [H]; 361.7
bromo: CSc1ccc2c(Br)c[nH]c2c1; CSc1ccc2c(c1)[N]C=C2Br + [H]; 362.8
methyl: CSc1ccc2c(C)c[nH]c2c1; CSc1ccc2c(c1)[N]C=C2C + [H]; 367.7
aminomethyl: CSc1ccc2c(CN)c[nH]c2c1; CSc1ccc2c(c1)[N]C=C2CN + [H]; 371.6
H: CSc1ccc2cc[nH]c2c1; CSc1ccc2c(c1)[N]C=C2 + [H]; 375.6
nitro: CSc1ccc2c([N+](=O)[O-])c[nH]c2c1; CSc1ccc2c(c1)[N]C=C2[N+](=O)[O-] + [H]; 379.7
methoxycarbonyl: COC(=O)c1c[nH]c2cc(SC)ccc12; COC(=O)C1=C[N]c2cc(SC)ccc21 + [H]; 381.1
trifluoromethyl: CSc1ccc2c(C(F)(F)F)c[nH]c2c1; CSc1ccc2c(c1)[N]C=C2C(F)(F)F + [H]; 384.4
methylsulfonyl: CSc1ccc2c(S(C)(=O)=O)c[nH]c2c1; CSc1ccc2c(c1)[N]C=C2S(C)(=O)=O + [H]; 385.5

**Proton affinity**

substituent: molecule; product; proton affinity (kJ/mol)
fluoro: CCc1cccc(F)n1; CCc1cccc(F)[nH+]1; 905.9
bromo: CCc1cccc(Br)n1; CCc1cccc(Br)[nH+]1; 926.0
carboxy: CCc1cccc(C(=O)O)n1; CCc1cccc(C(=O)O)[nH+]1; 934.9
mercapto: CCc1cccc(S)n1; CCc1cccc(S)[nH+]1; 939.9
carbamoyl: CCc1cccc(C(N)=O)n1; CCc1cccc(C(N)=O)[nH+]1; 942.1
H: 2-ethylpyridine, CCc1ccccn1; CCc1cccc[nH+]1; 950.9
acetoxy: CCc1cccc(OC(C)=O)n1; CCc1cccc(OC(C)=O)[nH+]1; 958.0
amino: CCc1cccc(N)n1; CCc1cccc(N)[nH+]1; 964.5
isopropyl: CCc1cccc(C(C)C)n1; CCc1cccc(C(C)C)[nH+]1; 971.9
phenyl: CCc1cccc(-c2ccccc2)n1; CCc1cccc(-c2ccccc2)[nH+]1; 973.6
benzyl: CCc1cccc(Cc2ccccc2)n1; CCc1cccc(Cc2ccccc2)[nH+]1; 989.1
aminomethyl: CCc1cccc(CN)n1; CCc1cccc(CN)[nH+]1; 994.8